# Enthalpies of isomers of C12H12ClNO3 (calculated, isolated molecules, 298.15 K, from a machine-learned potential, ±0.3 kcal/mol)

| isomer | enthalpy above the lowest of these (kcal/mol) |
| --- | --- |
| CC(=O)CCC(=O)O/N=C/c1ccc(Cl)cc1 | 0.0 |
| CC(=O)CCC(=O)O/N=C\c1ccc(Cl)cc1 | 2.2 |